Computed heats of reaction (isolated molecules, 298.15 K, ±0.8 kcal/mol)

reaction: type | heat of reaction (kcal/mol) | Gibbs energy of reaction (kcal/mol)
- COC(=O)c1c(C)c(NN)nc(C(N)=O)c1F + O -> Cc1c(NN)nc(C(N)=O)c(F)c1C(=O)O + CO: reverse of the esterification with methanol | 5.8 | 4.6
- Cc1c(NN)nc(C(=O)O)c(F)c1C(=O)O + N -> Cc1c(NN)nc(C(N)=O)c(F)c1C(=O)O + O: reverse of the hydrolysis of the C(=O)-N bond | -4.9 | -5.1
- Cc1cc(F)c(C(N)=O)nc1NN + O=C=O -> Cc1c(NN)nc(C(N)=O)c(F)c1C(=O)O: reverse of the loss of carbon dioxide | 11.4 | 22.1
- NNc1nc(C(N)=O)c(F)c(C(=O)O)c1CCl + Cl -> Cc1c(NN)nc(C(N)=O)c(F)c1C(=O)O + ClCl: reverse of the chlorination of a saturated carbon | 24.5 | 23.7
- NC1CCOC1 + O=C(O)NC1CNCCCNC1 -> O=C(NC1CNCCCNC1)NC1CCOC1 + O: reverse of the hydrolysis of the C(=O)-N bond | -3.6 | -1.3
- O=C(NC1CNCCCNC1)NC1COC(Cl)C1 + Cl -> O=C(NC1CNCCCNC1)NC1CCOC1 + ClCl: reverse of the chlorination of a saturated carbon | 32.8 | 31.1
- O=C(NC1CNCCCNC1)NC1CCOC1Cl + Cl -> O=C(NC1CNCCCNC1)NC1CCOC1 + ClCl: reverse of the chlorination of a saturated carbon | 34.9 | 33.6
- NC1CNCCCNC1 + O=C(O)NC1CCOC1 -> O=C(NC1CNCCCNC1)NC1CCOC1 + O: reverse of the hydrolysis of the C(=O)-N bond | -4.5 | -2.8
- O=C1CC(Br)C(=O)C=C1F -> O=C1C=CC(=O)C(F)=C1 + Br: reverse of the addition of hydrogen bromide to the C=C bond | 10.2 | -0.4
- O=C1C=CC(O)C(F)=C1 -> O=C1C=CC(=O)C(F)=C1 + [H][H]: reverse of the hydrogenation of the C=O bond | 15.5 | 6.9
- O=C1C=CC(=O)C(F)(Cl)C1 -> O=C1C=CC(=O)C(F)=C1 + Cl: reverse of the addition of hydrogen chloride to the C=C bond | 8.5 | -2.3
- O=C1C=CC(=O)C(F)C1O -> O=C1C=CC(=O)C(F)=C1 + O: reverse of the addition of water to the C=C bond | 3.6 | -7.7
- C=CC + O=C=NCF -> C=CC(F)N=C=O + C: reverse of the exchange of groups with methane | -5.6 | -3.0
- O=C=NC(F)CCCl -> C=CC(F)N=C=O + Cl: reverse of the addition of hydrogen chloride to the C=C bond | 17.0 | 6.4
- CC(O)C(F)N=C=O -> C=CC(F)N=C=O + O: reverse of the addition of water to the C=C bond | 15.8 | 4.2
- C=C + CC(F)N=C=O -> C=CC(F)N=C=O + C: reverse of the exchange of groups with methane | -2.0 | -0.9
- COC(=O)c1cc(O)cc([N+](=O)[O-])n1 + O -> COC(=O)c1cc(O)ccn1 + O[N+](=O)[O-]: reverse of the nitration of the aromatic ring with nitric acid | 27.6 | 26.2
- COC(=O)c1nccc(O)c1[N+](=O)[O-] + O -> COC(=O)c1cc(O)ccn1 + O[N+](=O)[O-]: reverse of the nitration of the aromatic ring with nitric acid | 25.3 | 23.3
- O=C(OCCl)c1cc(O)ccn1 + Cl -> COC(=O)c1cc(O)ccn1 + ClCl: reverse of the chlorination of a saturated carbon | 28.0 | 27.2
- O=[N+]([O-])C1(Cl)CCCC(OS(=O)(=O)O)C1 + Cl -> O=[N+]([O-])C1CCCC(OS(=O)(=O)O)C1 + ClCl: reverse of the chlorination of a saturated carbon | 28.4 | 26.5
- O=[N+]([O-])C1CCCC(Cl)(OS(=O)(=O)O)C1 + Cl -> O=[N+]([O-])C1CCCC(OS(=O)(=O)O)C1 + ClCl: reverse of the chlorination of a saturated carbon | 26.8 | 25.9
- NC1CCCC(OS(=O)(=O)O)C1 + 2 O -> O=[N+]([O-])C1CCCC(OS(=O)(=O)O)C1 + 3 [H][H]: reverse of the reduction of the nitro group with hydrogen | 104.0 | 100.9
- O=S(=O)(O)O + O=[N+]([O-])C1CCCC(O)C1 -> O=[N+]([O-])C1CCCC(OS(=O)(=O)O)C1 + O: reverse of the hydrolysis of the sulfonate or sulfate | -4.7 | -2.9